**Calculated electron affinities of radicals (isolated molecules, 298.15 K, machine-learned potential, ±2 kJ/mol)**

radical	anion	electron affinity (kJ/mol)
[CH2]C(=O)NCOC(=S)CC=O	[CH2-]C(=O)NCOC(=S)CC=O	215.6
[CH2]C(=O)OCOC(=S)CC1CCC1	[CH2-]C(=O)OCOC(=S)CC1CCC1	221.3
CC(=O)[N]COC(=S)CC=O	CC(=O)[N-]COC(=S)CC=O	337.1
CC(=O)NCOC(=S)[CH]C=O	CC(=O)NCOC(=S)[CH-]C=O	342.7